Reaction enthalpies from bond strengths (calculated, gas phase, 298.15 K, bond dissociation enthalpies in kJ/mol, ±1.9 kJ/mol)

NNc1nnon1 + Cl (hydrogen chloride) → Clc1nnon1 + NN (hydrazine); broken C-N in NNc1nnon1 407, Cl-H in Cl (hydrogen chloride) 431; formed C-Cl in Clc1nnon1 422, N-H in NN (hydrazine) 344; ΔH 838 - 766 = 72 kJ/mol